Bonds broken and formed (computed, gas phase, 298.15 K, bond dissociation enthalpies in kcal/mol, machine-learned potential, ±0.6 kcal/mol)

CC(=O)Nc1ccc2c(C(N)=O)c[nH]c2c1 + hydrogen ([H][H]) → NC(=O)c1c[nH]c2ccccc12 + acetamide (CC(N)=O): ΔH -9.9 kcal/mol
  broken: C-N in CC(=O)Nc1ccc2c(C(N)=O)c[nH]c2c1 110.8, H-H in hydrogen ([H][H]) 104.1
  formed: C-H in NC(=O)c1c[nH]c2ccccc12 113.2, N-H in acetamide (CC(N)=O) 111.6

CC(=O)Nc1ccc2c(CN)c[nH]c2c1 + chloromethane (CCl) → methane (C) + NCc1c[nH]c2cc(NC(=O)CCl)ccc12: ΔH -3.2 kcal/mol
  broken: H-C in CC(=O)Nc1ccc2c(CN)c[nH]c2c1 98.7, C-Cl in chloromethane (CCl) 83.6
  formed: H-C in methane (C) 104.7, C-Cl in NCc1c[nH]c2cc(NC(=O)CCl)ccc12 80.8

CC(=O)Nc1ccc2c(N(C)C)c[nH]c2c1 + chloromethane (CCl) → methane (C) + CC(=O)Nc1ccc2c(N(C)CCl)c[nH]c2c1: ΔH -10.2 kcal/mol
  broken: H-C in CC(=O)Nc1ccc2c(N(C)C)c[nH]c2c1 91.8, C-Cl in chloromethane (CCl) 83.6
  formed: H-C in methane (C) 104.7, C-Cl in CC(=O)Nc1ccc2c(N(C)CCl)c[nH]c2c1 80.9